Calculated positions (Å) and forces (eV/Å, ±0.009), distorted molecules. Atoms in the order of the SMILES, hydrogens last

## C#C/C(=C/C=C)C(=O)c1ccc(C#N)cc1

Energy above the relaxed shape: 2.84 eV

| atom | x (Å) | y (Å) | z (Å) | Fx (eV/Å) | Fy (eV/Å) | Fz (eV/Å) |
| --- | --- | --- | --- | --- | --- | --- |
| C1 | -3.08 | -1.07 | 0.48 | 2.27 | 2.34 | -0.65 |
| C2 | -2.26 | -0.19 | 0.22 | -1.55 | -0.68 | 0.42 |
| C3 | -1.41 | 0.89 | -0.14 | 0.39 | 0.68 | -0.62 |
| C4 | -1.73 | 2.21 | 0.07 | -1.76 | -1.83 | 1.63 |
| C5 | -0.97 | 3.37 | -0.19 | 3.20 | -1.27 | -1.26 |
| C6 | -1.30 | 4.58 | 0.18 | -3.12 | 1.13 | 1.10 |
| C7 | -0.14 | 0.53 | -0.89 | -1.85 | 1.05 | 0.57 |
| O8 | 0.18 | 1.23 | -1.83 | 0.61 | -0.64 | 0.07 |
| C9 | 0.56 | -0.65 | -0.39 | 1.37 | 2.03 | -6.55 |
| C10 | 1.48 | -1.20 | -1.39 | -2.99 | 3.96 | -2.53 |
| C11 | 2.17 | -2.21 | -1.06 | 6.27 | -8.44 | 1.46 |
| C12 | 2.17 | -2.90 | 0.32 | -4.37 | 7.78 | -4.16 |
| C13 | 2.97 | -3.85 | 0.72 | 7.73 | -10.60 | 2.98 |
| N14 | 3.67 | -4.83 | 1.02 | -3.81 | 5.63 | -1.60 |
| C15 | 1.37 | -2.23 | 1.18 | -2.38 | 1.22 | 1.35 |
| C16 | 0.47 | -1.11 | 0.80 | 0.57 | -2.29 | 5.10 |
| H17 | -3.69 | -1.84 | 0.77 | -0.98 | -1.18 | 0.36 |
| H18 | -2.63 | 2.36 | 0.70 | 0.40 | 0.02 | -0.68 |
| H19 | 0.04 | 3.20 | -0.65 | -0.99 | 0.24 | 0.18 |
| H20 | -2.30 | 4.76 | 0.64 | 0.95 | -0.20 | -0.32 |
| H21 | -0.76 | 5.44 | -0.04 | 1.04 | 0.94 | -0.22 |
| H22 | 1.52 | -0.84 | -2.50 | -0.29 | -0.28 | 2.60 |
| H23 | 2.95 | -2.79 | -1.74 | -1.94 | 1.68 | 0.98 |
| H24 | 1.32 | -2.53 | 2.21 | 0.04 | -0.17 | 0.36 |
| H25 | -0.24 | -0.59 | 1.52 | 1.21 | -1.13 | -0.58 |

Bond to hydrogen, length, relaxed length, force on H away from its neighbour:
C1–H17 1.02 1.06 1.57
C4–H18 1.11 1.08 -0.71
C5–H19 1.12 1.08 -1.00
C6–H20 1.12 1.08 -1.02
C6–H21 1.04 1.08 1.37
C10–H22 1.17 1.09 -2.57
C11–H23 1.19 1.07 -2.66
C15–H24 1.07 1.08 0.39
C16–H25 1.14 1.07 -1.64

## N#C[C@](N)(CCCO)c1ccc(Cl)cc1

Energy above the relaxed shape: 7.20 eV

| atom | x (Å) | y (Å) | z (Å) | Fx (eV/Å) | Fy (eV/Å) | Fz (eV/Å) |
| --- | --- | --- | --- | --- | --- | --- |
| N1 | -2.76 | 1.48 | 0.96 | -20.44 | 3.31 | 3.06 |
| C2 | -1.75 | 1.32 | 0.80 | 22.48 | -3.30 | -2.76 |
| C3 | -0.13 | 1.13 | 0.71 | -4.31 | -4.70 | 1.59 |
| N4 | 0.56 | 1.84 | 1.68 | 1.37 | 5.71 | -5.96 |
| C5 | 0.16 | 1.39 | -0.70 | 1.61 | -4.09 | -0.26 |
| C6 | -0.63 | 0.45 | -1.65 | 12.52 | 0.16 | -1.67 |
| C7 | 0.01 | 0.93 | -3.18 | -10.37 | 1.43 | 3.55 |
| O8 | -0.54 | 2.26 | -3.45 | 0.64 | 0.05 | 0.26 |
| C9 | 0.07 | -0.43 | 1.03 | 3.52 | 5.12 | 0.03 |
| C10 | 1.38 | -0.70 | 1.35 | 3.08 | -4.11 | 0.28 |
| C11 | 1.90 | -2.07 | 1.73 | -15.42 | 4.12 | -2.65 |
| C12 | 0.84 | -3.00 | 1.70 | 1.21 | -0.37 | 0.95 |
| Cl13 | 1.23 | -4.79 | 2.08 | -0.66 | 2.15 | -0.50 |
| C14 | -0.50 | -2.58 | 1.48 | -0.04 | -7.75 | 0.73 |
| C15 | -0.86 | -1.37 | 1.11 | -0.74 | -0.60 | 0.63 |
| H16 | 0.27 | 1.73 | 2.55 | -1.78 | -0.92 | 4.76 |
| H17 | 0.31 | 2.90 | 1.39 | 1.18 | -2.72 | 1.35 |
| H18 | -0.09 | 2.33 | -0.77 | -0.94 | 5.07 | -1.47 |
| H19 | 1.28 | 1.25 | -0.82 | -1.17 | 0.20 | -0.21 |
| H20 | -0.11 | -0.55 | -1.44 | -1.50 | 0.84 | -0.51 |
| H21 | -1.56 | 0.47 | -1.74 | -7.71 | 0.17 | -0.13 |
| H22 | 0.96 | 0.88 | -3.20 | 6.93 | 0.16 | -0.28 |
| H23 | -0.52 | 0.35 | -3.84 | -0.27 | -1.96 | -1.68 |
| H24 | -1.52 | 2.26 | -3.51 | 1.24 | -0.54 | 0.13 |
| H25 | 2.29 | -0.14 | 1.12 | -0.78 | 1.15 | 0.23 |
| H26 | 2.77 | -2.26 | 1.81 | 11.52 | -2.46 | 1.23 |
| H27 | -1.28 | -3.53 | 1.52 | 1.84 | 2.84 | 0.00 |
| H28 | -1.86 | -1.23 | 1.09 | -3.02 | 1.03 | -0.67 |

Bond to hydrogen, length, relaxed length, force on H away from its neighbour:
N4–H16 0.92 1.01 5.15
N4–H17 1.13 1.02 -3.17
C5–H18 0.98 1.09 5.23
C5–H19 1.14 1.09 -1.16
C6–H20 1.15 1.10 -1.51
C6–H21 0.93 1.09 7.69
C7–H22 0.95 1.09 6.92
C7–H23 1.03 1.09 2.33
O8–H24 0.98 0.95 -1.25
C10–H25 1.09 1.08 -0.11
C11–H26 0.89 1.09 11.84
C14–H27 1.23 1.08 -3.36
C15–H28 1.01 1.08 3.15

## N#CCCC(=S)OCc1ccc([N+](=O)[O-])cc1

Energy above the relaxed shape: 0.59 eV

| atom | x (Å) | y (Å) | z (Å) | Fx (eV/Å) | Fy (eV/Å) | Fz (eV/Å) |
| --- | --- | --- | --- | --- | --- | --- |
| N1 | 0.49 | -2.90 | 1.42 | -1.99 | -0.64 | -0.80 |
| C2 | 1.51 | -2.53 | 1.76 | 2.60 | 0.64 | 1.35 |
| C3 | 2.83 | -2.04 | 2.25 | -1.47 | 1.36 | -2.02 |
| C4 | 2.94 | -0.51 | 1.95 | 1.68 | -0.91 | -1.32 |
| C5 | 2.73 | -0.25 | 0.44 | 0.29 | -0.23 | 1.86 |
| S6 | 3.85 | -0.49 | -0.69 | 0.58 | -0.16 | -0.52 |
| O7 | 1.50 | 0.16 | 0.25 | -0.16 | 0.31 | 0.63 |
| C8 | 1.07 | 0.34 | -1.07 | -1.47 | -0.34 | -1.45 |
| C9 | -0.43 | 0.62 | -1.04 | 1.97 | -0.27 | -0.16 |
| C10 | -1.24 | -0.33 | -0.46 | -1.93 | 0.14 | 0.31 |
| C11 | -2.64 | -0.12 | -0.38 | 2.04 | 1.71 | -1.99 |
| C12 | -3.13 | 1.02 | -1.02 | 1.43 | 0.35 | 0.98 |
| N13 | -4.54 | 1.30 | -0.94 | -1.84 | -0.08 | 0.04 |
| O14 | -5.31 | 0.47 | -0.43 | 1.21 | 0.57 | -0.42 |
| O15 | -4.94 | 2.37 | -1.40 | 0.27 | -0.19 | 0.07 |
| C16 | -2.25 | 2.01 | -1.52 | -3.48 | 1.11 | -1.08 |
| C17 | -0.93 | 1.80 | -1.59 | 0.34 | -1.52 | 0.96 |
| H18 | 3.59 | -2.55 | 1.68 | 0.58 | -0.41 | -0.22 |
| H19 | 2.95 | -2.20 | 3.27 | 0.08 | -0.45 | 1.50 |
| H20 | 2.24 | 0.04 | 2.50 | -0.83 | 0.59 | 0.65 |
| H21 | 3.98 | -0.22 | 2.21 | -0.73 | -0.05 | -0.17 |
| H22 | 1.57 | 1.17 | -1.58 | 0.34 | 0.03 | 0.22 |
| H23 | 1.29 | -0.59 | -1.64 | -0.10 | 0.49 | 0.20 |
| H24 | -0.84 | -1.23 | -0.07 | 0.36 | -0.52 | 0.34 |
| H25 | -3.30 | -0.79 | 0.00 | -1.32 | -1.59 | 1.04 |
| H26 | -2.71 | 2.93 | -1.97 | 0.54 | -1.09 | 0.65 |
| H27 | -0.28 | 2.49 | -2.01 | 1.01 | 1.15 | -0.65 |

Bond to hydrogen, length, relaxed length, force on H away from its neighbour:
C3–H18 1.08 1.09 0.72
C3–H19 1.04 1.09 1.55
C4–H20 1.05 1.09 1.21
C4–H21 1.11 1.09 -0.74
C8–H22 1.09 1.09 0.08
C8–H23 1.11 1.09 -0.53
C10–H24 1.06 1.08 0.70
C11–H25 1.01 1.08 2.30
C16–H26 1.12 1.08 -1.37
C17–H27 1.04 1.08 1.66

## C1=C(Oc2ccccc2)[C@H]1Cc1ccccc1

Energy above the relaxed shape: 1.84 eV

| atom | x (Å) | y (Å) | z (Å) | Fx (eV/Å) | Fy (eV/Å) | Fz (eV/Å) |
| --- | --- | --- | --- | --- | --- | --- |
| C1 | 0.13 | -2.90 | 2.41 | 0.31 | -1.39 | -1.14 |
| C2 | -0.35 | -1.77 | 2.12 | -0.39 | 4.84 | -1.39 |
| O3 | -0.72 | -0.42 | 2.61 | 0.96 | -4.50 | -0.19 |
| C4 | -1.15 | 0.42 | 1.65 | -0.43 | 0.52 | -1.24 |
| C5 | -1.73 | 0.04 | 0.39 | 0.62 | 3.37 | 2.79 |
| C6 | -2.18 | 1.13 | -0.36 | -0.18 | -1.81 | -0.44 |
| C7 | -2.03 | 2.46 | -0.05 | 0.77 | 1.31 | -1.36 |
| C8 | -1.32 | 2.76 | 1.09 | -0.39 | 1.02 | 2.48 |
| C9 | -0.97 | 1.75 | 2.03 | -0.39 | 0.42 | -2.39 |
| C10 | 0.21 | -2.40 | 0.84 | 2.54 | 1.36 | 4.89 |
| C11 | 1.61 | -2.10 | 0.23 | -1.26 | 1.05 | 1.91 |
| C12 | 1.46 | -0.99 | -0.73 | -0.45 | 1.89 | -2.09 |
| C13 | 1.65 | 0.35 | -0.32 | -0.93 | 0.74 | -0.70 |
| C14 | 1.29 | 1.43 | -1.21 | 1.57 | -2.56 | 2.23 |
| C15 | 0.92 | 1.17 | -2.48 | -1.14 | 2.42 | -2.44 |
| C16 | 0.68 | -0.11 | -2.90 | 0.89 | -1.78 | 0.76 |
| C17 | 0.98 | -1.18 | -2.09 | 0.81 | -0.06 | 3.08 |
| H18 | 0.39 | -3.68 | 3.08 | 0.11 | -0.31 | 0.27 |
| H19 | -1.95 | -0.97 | 0.21 | -0.22 | -1.19 | -0.66 |
| H20 | -2.66 | 0.84 | -1.25 | -0.60 | 0.06 | -1.12 |
| H21 | -2.26 | 3.30 | -0.80 | 0.04 | -1.55 | 1.25 |
| H22 | -1.24 | 3.83 | 1.39 | 0.30 | -1.01 | -0.27 |
| H23 | -0.50 | 1.94 | 2.97 | 0.15 | 0.26 | 0.33 |
| H24 | -0.41 | -2.73 | 0.14 | -2.72 | -1.56 | -2.24 |
| H25 | 1.93 | -3.01 | -0.18 | 0.78 | -0.95 | -0.60 |
| H26 | 2.25 | -1.74 | 1.05 | 0.07 | -0.50 | -0.22 |
| H27 | 1.98 | 0.63 | 0.71 | -0.20 | -0.47 | -0.76 |
| H28 | 1.46 | 2.40 | -0.86 | 0.11 | 1.53 | 0.37 |
| H29 | 0.76 | 2.02 | -3.22 | 0.15 | -1.17 | 1.17 |
| H30 | 0.39 | -0.38 | -3.87 | -0.60 | 0.19 | -1.62 |
| H31 | 0.89 | -2.22 | -2.35 | -0.30 | -0.16 | -0.66 |

Bond to hydrogen, length, relaxed length, force on H away from its neighbour:
C1–H18 1.06 1.07 0.43
C5–H19 1.05 1.07 1.30
C6–H20 1.05 1.08 1.20
C7–H21 1.15 1.08 -1.96
C8–H22 1.11 1.09 -1.02
C9–H23 1.07 1.08 0.40
C10–H24 0.99 1.09 3.80
C11–H25 1.05 1.09 1.30
C11–H26 1.10 1.09 -0.29
C13–H27 1.12 1.08 -0.88
C14–H28 1.05 1.08 1.56
C15–H29 1.14 1.08 -1.66
C16–H30 1.05 1.08 1.62
C17–H31 1.08 1.08 0.34

## O=C(CB(O)O)C[C@H](O)C(F)F

Energy above the relaxed shape: 1.53 eV

| atom | x (Å) | y (Å) | z (Å) | Fx (eV/Å) | Fy (eV/Å) | Fz (eV/Å) |
| --- | --- | --- | --- | --- | --- | --- |
| O1 | 0.16 | 0.90 | 1.52 | -0.49 | 3.65 | 1.94 |
| C2 | 0.37 | -0.02 | 0.82 | -1.04 | -5.70 | 0.22 |
| C3 | -0.03 | -1.48 | 1.36 | 1.08 | 3.15 | 2.30 |
| B4 | -1.46 | -1.49 | 2.16 | 3.06 | -3.45 | -3.87 |
| O5 | -1.90 | -0.46 | 2.72 | -1.38 | 4.89 | 2.36 |
| O6 | -2.10 | -2.68 | 2.03 | -1.32 | 0.16 | 1.19 |
| C7 | 1.00 | 0.07 | -0.50 | 1.68 | 4.30 | 1.16 |
| C8 | 0.50 | 1.31 | -1.22 | -2.85 | -0.89 | -0.04 |
| O9 | -0.88 | 1.05 | -1.63 | 0.72 | 4.60 | 4.66 |
| C10 | 1.21 | 1.65 | -2.45 | 1.21 | -2.19 | -1.98 |
| F11 | 1.07 | 0.55 | -3.41 | -0.10 | 1.43 | 1.53 |
| F12 | 0.79 | 2.72 | -3.06 | -0.92 | 1.04 | -0.43 |
| H13 | 0.74 | -1.68 | 2.20 | -0.84 | 0.16 | -1.22 |
| H14 | 0.12 | -2.15 | 0.60 | 0.09 | -1.79 | -1.40 |
| H15 | -1.36 | 0.37 | 2.60 | -0.58 | -1.39 | 0.11 |
| H16 | -2.94 | -2.62 | 2.54 | 0.66 | -0.32 | -0.55 |
| H17 | 2.06 | 0.24 | -0.29 | 0.28 | -0.13 | 0.09 |
| H18 | 0.95 | -0.71 | -1.10 | -0.54 | -3.66 | -2.27 |
| H19 | 0.50 | 2.15 | -0.50 | -0.19 | -0.13 | -0.51 |
| H20 | -0.93 | 0.41 | -2.24 | 0.22 | -3.78 | -3.62 |
| H21 | 2.26 | 1.73 | -2.36 | 1.26 | 0.03 | 0.35 |

Bond to hydrogen, length, relaxed length, force on H away from its neighbour:
C3–H13 1.16 1.10 -1.47
C3–H14 1.02 1.09 2.22
O5–H15 1.00 0.97 -1.48
O6–H16 0.98 0.96 -0.87
C7–H17 1.09 1.09 0.27
C7–H18 0.99 1.09 4.31
C8–H19 1.11 1.09 -0.43
O9–H20 0.89 0.96 5.21
C10–H21 1.06 1.09 1.28

## CC#C[C@H](O)[C@@H](O)CB(O)O

Energy above the relaxed shape: 0.58 eV

| atom | x (Å) | y (Å) | z (Å) | Fx (eV/Å) | Fy (eV/Å) | Fz (eV/Å) |
| --- | --- | --- | --- | --- | --- | --- |
| C1 | 0.73 | 2.07 | -3.18 | -0.29 | 4.23 | -1.60 |
| C2 | 0.69 | 1.01 | -2.28 | -0.03 | -2.84 | 1.87 |
| C3 | 0.65 | 0.07 | -1.52 | -0.05 | -0.30 | -0.07 |
| C4 | 0.59 | -1.13 | -0.65 | 1.15 | 0.09 | -0.62 |
| O5 | 0.18 | -2.32 | -1.36 | -2.68 | 1.00 | 4.34 |
| C6 | -0.37 | -0.92 | 0.48 | -1.10 | 0.02 | 0.73 |
| O7 | -0.46 | -2.11 | 1.27 | -0.06 | -1.42 | -1.71 |
| C8 | 0.04 | 0.18 | 1.46 | -1.16 | 0.87 | -0.87 |
| B9 | -0.95 | 0.38 | 2.71 | 0.67 | -2.52 | -1.25 |
| O10 | -1.09 | 1.52 | 3.34 | -0.17 | 2.23 | 1.01 |
| O11 | -1.65 | -0.66 | 3.23 | -0.10 | -1.25 | -0.29 |
| H12 | -0.12 | 2.12 | -3.87 | 0.29 | -0.39 | 0.29 |
| H13 | 0.65 | 3.06 | -2.62 | 0.19 | -1.12 | -0.55 |
| H14 | 1.64 | 2.16 | -3.79 | -0.18 | -0.35 | 0.31 |
| H15 | 1.59 | -1.31 | -0.22 | -0.33 | 0.11 | -0.16 |
| H16 | 0.67 | -2.37 | -2.09 | 2.63 | -0.35 | -4.04 |
| H17 | -1.36 | -0.71 | 0.01 | 0.42 | -0.03 | 0.46 |
| H18 | -0.55 | -2.86 | 0.61 | 0.14 | 1.22 | 1.26 |
| H19 | 0.04 | 1.13 | 0.87 | 0.29 | -0.52 | 0.39 |
| H20 | 1.04 | -0.02 | 1.80 | 0.51 | -0.01 | 0.16 |
| H21 | -0.56 | 2.22 | 2.97 | 0.00 | 0.16 | -0.01 |
| H22 | -1.45 | -1.51 | 2.78 | -0.15 | 1.16 | 0.35 |

Bond to hydrogen, length, relaxed length, force on H away from its neighbour:
C1–H12 1.10 1.09 -0.43
C1–H13 1.14 1.09 -1.26
C1–H14 1.10 1.10 -0.35
C4–H15 1.10 1.10 -0.38
O5–H16 0.88 0.96 4.83
C6–H17 1.12 1.09 -0.57
O7–H18 1.00 0.96 -1.75
C8–H19 1.12 1.09 -0.65
C8–H20 1.07 1.10 0.53
O10–H21 0.95 0.96 0.12
O11–H22 0.98 0.96 -1.19

## C=C[C@H](C[C@@H](C=C)c1ccc(Cl)cc1)B(O)O

Energy above the relaxed shape: 2.10 eV

| atom | x (Å) | y (Å) | z (Å) | Fx (eV/Å) | Fy (eV/Å) | Fz (eV/Å) |
| --- | --- | --- | --- | --- | --- | --- |
| C1 | -2.81 | 2.49 | 0.23 | 7.89 | -1.32 | -1.85 |
| C2 | -1.45 | 2.19 | 0.62 | -4.64 | 0.49 | 0.24 |
| C3 | -0.31 | 2.06 | -0.29 | 1.11 | 0.67 | 0.83 |
| C4 | 0.54 | 0.79 | -0.03 | 0.25 | 1.37 | 1.01 |
| C5 | -0.27 | -0.55 | -0.21 | 0.81 | 3.85 | 3.57 |
| C6 | -0.61 | -0.62 | -1.55 | -3.32 | -1.69 | -4.10 |
| C7 | -1.89 | -0.66 | -2.01 | 0.77 | -0.07 | -1.34 |
| C8 | 0.54 | -1.59 | 0.35 | -1.21 | -3.43 | 0.82 |
| C9 | 1.70 | -2.03 | -0.23 | 4.38 | 0.18 | -1.35 |
| C10 | 2.53 | -3.08 | 0.23 | -2.90 | -0.17 | 1.16 |
| C11 | 1.94 | -3.87 | 1.29 | 4.07 | -0.06 | -1.84 |
| Cl12 | 2.89 | -5.25 | 1.92 | -0.55 | 0.70 | -0.33 |
| C13 | 0.80 | -3.52 | 1.86 | -4.23 | 1.23 | 0.57 |
| C14 | -0.01 | -2.43 | 1.31 | 1.87 | -1.22 | 1.96 |
| B15 | 0.53 | 3.47 | -0.28 | 1.38 | -3.49 | -0.23 |
| O16 | 1.87 | 3.45 | -0.50 | -1.05 | 3.13 | 0.05 |
| O17 | -0.03 | 4.62 | -0.04 | -2.58 | 2.13 | 0.45 |
| H18 | -3.49 | 2.65 | 0.92 | -3.36 | 0.66 | 3.15 |
| H19 | -2.98 | 2.66 | -0.81 | -0.36 | -0.05 | -0.31 |
| H20 | -1.28 | 2.05 | 1.71 | -0.02 | 0.10 | -0.58 |
| H21 | -0.72 | 2.02 | -1.25 | -0.55 | -0.19 | -1.78 |
| H22 | 1.46 | 0.85 | -0.68 | -0.84 | -0.52 | 0.49 |
| H23 | 0.88 | 0.91 | 1.05 | -0.11 | -0.56 | -1.01 |
| H24 | -1.15 | -0.47 | 0.42 | -0.19 | 0.23 | -0.12 |
| H25 | 0.16 | -0.87 | -2.24 | 0.75 | 0.19 | -0.73 |
| H26 | -2.74 | -0.56 | -1.38 | -0.29 | 0.19 | 0.70 |
| H27 | -2.19 | -0.80 | -3.09 | 0.87 | 0.21 | 1.19 |
| H28 | 2.18 | -1.40 | -1.03 | -0.74 | -0.68 | 0.71 |
| H29 | 3.48 | -3.33 | -0.19 | 0.12 | 0.00 | -0.16 |
| H30 | 0.36 | -4.13 | 2.67 | 0.36 | 0.45 | -0.49 |
| H31 | -0.92 | -2.22 | 1.87 | 0.04 | 0.14 | -0.48 |
| H32 | 2.24 | 2.61 | -0.50 | 1.20 | -2.83 | -0.12 |
| H33 | -1.00 | 4.48 | 0.10 | 1.07 | 0.35 | -0.07 |

Bond to hydrogen, length, relaxed length, force on H away from its neighbour:
C1–H18 0.98 1.08 4.65
C1–H19 1.07 1.08 0.35
C2–H20 1.11 1.08 -0.58
C3–H21 1.04 1.10 1.86
C4–H22 1.13 1.10 -1.00
C4–H23 1.14 1.10 -1.05
C5–H24 1.09 1.09 0.10
C6–H25 1.06 1.08 0.97
C7–H26 1.06 1.07 0.66
C7–H27 1.13 1.09 -1.39
C9–H28 1.13 1.08 -1.20
C10–H29 1.07 1.08 0.17
C13–H30 1.11 1.08 -0.75
C14–H31 1.09 1.08 -0.25
O16–H32 0.92 0.96 3.07
O17–H33 0.99 0.96 -1.11